Electron affinities of radicals, calculated (isolated molecules, 298.15 K, ±2 kJ/mol)

{"radical": "[CH2]C(=O)NN1CCN(CC)CC1", "anion": "[CH2-]C(=O)NN1CCN(CC)CC1", "electron_affinity_kj_per_mol": 162}
{"radical": "CC(=O)C1[CH]C(=O)N(C)CC1", "anion": "CC(=O)C1[CH-]C(=O)N(C)CC1", "electron_affinity_kj_per_mol": 167}
{"radical": "CC(=O)[C]1CCN(C)C(=O)C1", "anion": "CC(=O)[C-]1CCN(C)C(=O)C1", "electron_affinity_kj_per_mol": 181}
{"radical": "CCN1CCN([N]C(C)=O)CC1", "anion": "CCN1CCN([N-]C(C)=O)CC1", "electron_affinity_kj_per_mol": 185}
{"radical": "CCc1c[nH]c2cc([O])ccc12", "anion": "CCc1c[nH]c2cc([O-])ccc12", "electron_affinity_kj_per_mol": 190}
{"radical": "[CH2]C(=O)C1CCN(C)C(=O)C1", "anion": "[CH2-]C(=O)C1CCN(C)C(=O)C1", "electron_affinity_kj_per_mol": 214}
{"radical": "[CH2]C(=O)OC1OC1SC", "anion": "[CH2-]C(=O)OC1OC1SC", "electron_affinity_kj_per_mol": 215}
{"radical": "CCC1=C[N]c2cc(O)ccc21", "anion": "CCc1c[n-]c2cc(O)ccc12", "electron_affinity_kj_per_mol": 217}
{"radical": "CN(C)C[N]c1cccc([N+](=O)[O-])c1", "anion": "CN(C)C[N-]c1cccc([N+](=O)[O-])c1", "electron_affinity_kj_per_mol": 231}